Bond dissociation enthalpy by substituent (calculated, gas phase, 298.15 K, from a machine-learned potential, ±0.5 kcal/mol)

substituent: molecule; product; bond dissociation enthalpy (kcal/mol)
tert-butyl: CC(=O)CCCCC(C)(C)C; [CH2]CC(C)=O + [CH2]CC(C)(C)C; 88.5
H: CCCCC(C)=O; [CH2]C + [CH2]CC(C)=O; 88.6
isopropyl: CC(=O)CCCCC(C)C; [CH2]CC(C)=O + [CH2]CC(C)C; 88.9
methoxymethyl: COCCCCCC(C)=O; [CH2]CCOC + [CH2]CC(C)=O; 88.9
ethyl: CCCCCCC(C)=O; [CH2]CCC + [CH2]CC(C)=O; 88.9
methylthio: CSCCCCC(C)=O; [CH2]CSC + [CH2]CC(C)=O; 89.0
methyl: CCCCCC(C)=O; [CH2]CC + [CH2]CC(C)=O; 89.0
2-hydroxyethyl: CC(=O)CCCCCCO; [CH2]CC(C)=O + [CH2]CCCO; 89.0
chloro: CC(=O)CCCCCl; [CH2]CC(C)=O + [CH2]CCl; 89.1
vinyl: C=CCCCCC(C)=O; [CH2]CC=C + [CH2]CC(C)=O; 89.4
fluoromethyl: CC(=O)CCCCCF; [CH2]CC(C)=O + [CH2]CCF; 89.5
cyanomethyl: CC(=O)CCCCCC#N; [CH2]CC(C)=O + [CH2]CCC#N; 89.7
amino: CC(=O)CCCCN; [CH2]CC(C)=O + [CH2]CN; 89.7
2-oxopropyl: CC(=O)CCCCCC(C)=O; [CH2]CC(C)=O + [CH2]CCC(C)=O; 90.1
propynyl: CC#CCCCCC(C)=O; [CH2]CC#CC + [CH2]CC(C)=O; 90.3
fluoro: CC(=O)CCCCF; [CH2]CC(C)=O + [CH2]CF; 90.6
acetamido: CC(=O)CCCCNC(C)=O; [CH2]CC(C)=O + [CH2]CNC(C)=O; 91.5
acetyl: CC(=O)CCCCC(C)=O; [CH2]CC(C)=O + [CH2]CC(C)=O; 91.6

2-oxopropyl: CC(=O)CCC(Cl)CC(=O)O; CC(=O)CC[C](Cl)CC(=O)O + [H]; 94.2
dimethylphosphino: CP(C)CC(Cl)CC(=O)O; CP(C)C[C](Cl)CC(=O)O + [H]; 94.8
trifluoromethyl: O=C(O)CC(Cl)CC(F)(F)F; O=C(O)C[C](Cl)CC(F)(F)F + [H]; 95.7
4-pyridyl: O=C(O)CC(Cl)Cc1ccncc1; O=C(O)C[C](Cl)Cc1ccncc1 + [H]; 96.1
2-hydroxyethyl: O=C(O)CC(Cl)CCCO; O=C(O)C[C](Cl)CCCO + [H]; 96.4
carboxy: O=C(O)CC(Cl)CC(=O)O; O=C(O)C[C](Cl)CC(=O)O + [H]; 96.7
H: CC(Cl)CC(=O)O; C[C](Cl)CC(=O)O + [H]; 97.5
vinyl: C=CCC(Cl)CC(=O)O; C=CC[C](Cl)CC(=O)O + [H]; 97.6
methyl: CCC(Cl)CC(=O)O; CC[C](Cl)CC(=O)O + [H]; 97.9

H: C=CC(C)N=O; C=C[C](C)N=O + [H]; 63.1
cyclobutyl: C=CC(CC1CCC1)N=O; C=C[C](CC1CCC1)N=O + [H]; 63.6
phenyl: C=CC(Cc1ccccc1)N=O; C=C[C](Cc1ccccc1)N=O + [H]; 64.0
2-thienyl: C=CC(Cc1cccs1)N=O; C=C[C](Cc1cccs1)N=O + [H]; 64.1
4-(trifluoromethyl)phenyl: C=CC(Cc1ccc(C(F)(F)F)cc1)N=O; C=C[C](Cc1ccc(C(F)(F)F)cc1)N=O + [H]; 64.1
4-cyanophenyl: C=CC(Cc1ccc(C#N)cc1)N=O; C=C[C](Cc1ccc(C#N)cc1)N=O + [H]; 64.1
propynyl: C=CC(CC#CC)N=O; C=C[C](CC#CC)N=O + [H]; 64.8
phenoxy: C=CC(COc1ccccc1)N=O; C=C[C](COc1ccccc1)N=O + [H]; 64.8
dimethylamino: C=CC(CN(C)C)N=O; C=C[C](CN(C)C)N=O + [H]; 65.3